Computed enthalpies of homolysis (gas phase, 298.15 K, machine-learned potential, ±2 kJ/mol):

**CC(C)C1CCC(C(C)(C)C)C1**

bond	radicals formed	enthalpy of homolysis (kJ/mol)
C-H	[CH2]C(C)C1CCC(C(C)(C)C)C1 + hydrogen atom ([H])	425
C-H	[CH2]C(C)(C)C1CCC(C(C)C)C1 + hydrogen atom ([H])	425
C-H	C[C](C)C1CCC(C(C)(C)C)C1 + hydrogen atom ([H])	408
C-H	CC(C)C1[CH]CC(C(C)(C)C)C1 + hydrogen atom ([H])	405
C-H	CC(C)C1[CH]C(C(C)(C)C)CC1 + hydrogen atom ([H])	403
C-H	CC(C)C1C[CH]C(C(C)(C)C)C1 + hydrogen atom ([H])	401
C-H	CC(C)[C]1CCC(C(C)(C)C)C1 + hydrogen atom ([H])	399
C-H	CC(C)C1CC[C](C(C)(C)C)C1 + hydrogen atom ([H])	394
C-C	methyl radical ([CH3]) + C[CH]C1CCC(C(C)(C)C)C1	369
C-C	C[C](C)C1CCC(C(C)C)C1 + methyl radical ([CH3])	363
C-C	isopropyl radical (C[CH]C) + CC(C)(C)C1C[CH]CC1	354
C-C	CC(C)C1C[CH]CC1 + tert-butyl radical (C[C](C)C)	343

**CC(C)C1CCC(C(C)C)C1**

bond	radicals formed	enthalpy of homolysis (kJ/mol)
C-H	[CH2]C(C)C1CCC(C(C)C)C1 + hydrogen atom ([H])	426
C-H	C[C](C)C1CCC(C(C)C)C1 + hydrogen atom ([H])	408
C-H	CC(C)C1[CH]C(C(C)C)CC1 + hydrogen atom ([H])	405
C-H	CC(C)C1[CH]CC(C(C)C)C1 + hydrogen atom ([H])	404
C-H	CC(C)[C]1CCC(C(C)C)C1 + hydrogen atom ([H])	399
C-C	methyl radical ([CH3]) + C[CH]C1CCC(C(C)C)C1	369
C-C	isopropyl radical (C[CH]C) + CC(C)C1C[CH]CC1	352

**CC(C)C1CCC(C(F)(F)F)C1**

bond	radicals formed	enthalpy of homolysis (kJ/mol)
C-F	CC(C)C1CCC([C](F)F)C1 + fluorine atom ([F])	536
C-H	[CH2]C(C)C1CCC(C(F)(F)F)C1 + hydrogen atom ([H])	426
C-C	CC(C)C1C[CH]CC1 + F[C](F)F	414
C-H	CC(C)C1[CH]C(C(F)(F)F)CC1 + hydrogen atom ([H])	410
C-H	C[C](C)C1CCC(C(F)(F)F)C1 + hydrogen atom ([H])	409
C-H	CC(C)C1CC[C](C(F)(F)F)C1 + hydrogen atom ([H])	408
C-H	CC(C)C1C[CH]C(C(F)(F)F)C1 + hydrogen atom ([H])	408
C-H	CC(C)C1[CH]CC(C(F)(F)F)C1 + hydrogen atom ([H])	408
C-H	CC(C)[C]1CCC(C(F)(F)F)C1 + hydrogen atom ([H])	402
C-C	methyl radical ([CH3]) + C[CH]C1CCC(C(F)(F)F)C1	370
C-C	isopropyl radical (C[CH]C) + FC(F)(F)C1C[CH]CC1	356